Calculated vibrations (gas phase, harmonic):

O[C@H]1C[C@@H](Cl)[C@@H](Br)CS1, C5H8BrClOS:

Vibrational wavenumbers, cm⁻¹: 66, 130, 178, 195, 223, 241, 308, 343, 388, 408, 434, 522, 594, 677, 698, 760, 808, 874, 881, 968, 993, 1047, 1096, 1140, 1163, 1200, 1223, 1249, 1279, 1298, 1320, 1349, 1371, 1388, 1440, 1467, 1478, 3047, 3075, 3088, 3098, 3103, 3116, 3136, 3790
Zero-point energy: 81.0 kcal/mol
Entropy at 298.15 K (vibrations below 60 cm^-1 counted as 60): 407.8 J/(mol K)
Rotational constants (GHz): 1.388, 0.557, 0.450

NC(=O)/C=C/C(C=O)C=O, C6H7NO3:

Vibrational wavenumbers, cm⁻¹: 13, 34, 58, 104, 128, 138, 174, 219, 242, 333, 415, 463, 492, 567, 632, 717, 721, 871, 883, 922, 972, 1008, 1017, 1074, 1099, 1101, 1239, 1272, 1323, 1338, 1402, 1404, 1418, 1630, 1688, 1763, 1767, 1785, 2957, 2987, 3093, 3172, 3183, 3611, 3752
Zero-point energy: 78.9 kcal/mol
Entropy at 298.15 K (vibrations below 60 cm^-1 counted as 60): 443.0 J/(mol K)
Rotational constants (GHz): 2.182, 0.710, 0.594

CO/C(CP(C)C)=N/CN(C)C, C8H19N2OP:

Vibrational wavenumbers, cm⁻¹: 19, 33, 57, 83, 95, 120, 177, 187, 194, 204, 210, 242, 246, 254, 267, 288, 298, 323, 408, 437, 464, 554, 574, 672, 697, 728, 762, 803, 838, 857, 883, 902, 951, 969, 1018, 1029, 1073, 1081, 1092, 1119, 1152, 1185, 1192, 1209, 1214, 1232, 1313, 1318, 1332, 1334, 1373, 1397, 1437, 1458, 1462, 1464, 1468, 1475, 1477, 1480, 1486, 1489, 1491, 1499, 1510, 1512, 1526, 1724, 2978, 2982, 3001, 3024, 3028, 3048, 3052, 3057, 3073, 3074, 3111, 3113, 3114, 3115, 3118, 3126, 3129, 3133, 3165
Zero-point energy: 169.9 kcal/mol
Entropy at 298.15 K (vibrations below 60 cm^-1 counted as 60): 527.7 J/(mol K)
Rotational constants (GHz): 1.114, 0.451, 0.372

CO/C(CP(C)C)=N\CN(C)C, C8H19N2OP:

Vibrational wavenumbers, cm⁻¹: 27, 36, 59, 80, 113, 128, 135, 178, 199, 205, 217, 221, 235, 250, 264, 280, 295, 368, 398, 436, 448, 561, 592, 668, 699, 730, 754, 802, 825, 846, 871, 903, 941, 969, 1011, 1025, 1072, 1081, 1118, 1134, 1138, 1182, 1194, 1206, 1212, 1221, 1306, 1319, 1326, 1333, 1361, 1387, 1435, 1457, 1460, 1462, 1467, 1475, 1478, 1480, 1485, 1486, 1499, 1512, 1513, 1519, 1526, 1724, 2973, 2981, 3022, 3025, 3029, 3036, 3059, 3070, 3070, 3073, 3112, 3114, 3115, 3116, 3117, 3120, 3126, 3135, 3156
Zero-point energy: 169.8 kcal/mol
Entropy at 298.15 K (vibrations below 60 cm^-1 counted as 60): 529.3 J/(mol K)
Rotational constants (GHz): 1.153, 0.443, 0.360

CC[C@]1(C(C)=O)CCCCN1, C9H17NO:

Vibrational wavenumbers, cm⁻¹: 61, 94, 125, 148, 176, 186, 228, 280, 311, 321, 357, 406, 431, 455, 474, 542, 570, 631, 667, 759, 804, 837, 866, 900, 936, 943, 954, 976, 1024, 1034, 1071, 1079, 1099, 1136, 1159, 1164, 1173, 1198, 1246, 1274, 1292, 1311, 1348, 1360, 1370, 1385, 1387, 1395, 1403, 1424, 1466, 1479, 1486, 1489, 1494, 1502, 1504, 1508, 1521, 1528, 1756, 2988, 3014, 3036, 3037, 3041, 3044, 3047, 3079, 3083, 3084, 3090, 3093, 3119, 3119, 3122, 3159, 3528
Zero-point energy: 158.9 kcal/mol
Entropy at 298.15 K (vibrations below 60 cm^-1 counted as 60): 435.4 J/(mol K)
Rotational constants (GHz): 1.497, 0.944, 0.859

C=C[C@@H]1CC[C@H](C)CC1, C9H16:

Vibrational wavenumbers, cm⁻¹: 79, 89, 196, 208, 238, 269, 348, 360, 370, 441, 462, 499, 631, 676, 776, 796, 830, 898, 932, 951, 953, 972, 993, 1007, 1022, 1024, 1075, 1098, 1108, 1138, 1198, 1202, 1212, 1264, 1292, 1311, 1326, 1329, 1359, 1374, 1374, 1383, 1388, 1405, 1418, 1465, 1484, 1488, 1491, 1506, 1512, 1515, 1691, 3005, 3015, 3018, 3024, 3026, 3032, 3037, 3065, 3067, 3075, 3078, 3105, 3114, 3126, 3142, 3231
Zero-point energy: 145.2 kcal/mol
Entropy at 298.15 K (vibrations below 60 cm^-1 counted as 60): 390.7 J/(mol K)
Rotational constants (GHz): 3.284, 0.987, 0.899